# Binding of pairs of molecules (calculated, isolated molecules, best geometry found, against the relaxed molecules far apart, from a machine-learned potential, ±0.4 kJ/mol)

| pair | interaction energy (kJ/mol) |
| --- | --- |
| [SiH3]C1=CCCC1 with uracil, O=c1cc[nH]c(=O)[nH]1 | -28 |